Vibrations, calculated (isolated molecules, harmonic)

O=C(CB(O)O)Nc1nnon1, C3H5BN4O4

Harmonic vibrations (cm^-1): 28, 42, 82, 94, 131, 192, 289, 337, 363, 436, 453, 455, 504, 548, 594, 624, 645, 679, 754, 800, 813, 832, 890, 922, 940, 1008, 1033, 1056, 1084, 1158, 1218, 1328, 1340, 1382, 1428, 1446, 1455, 1491, 1655, 1782, 3066, 3121, 3602, 3853, 3898
Zero-point energy: 298 kJ/mol
Entropy at 298.15 K (vibrations below 60 cm^-1 counted as 60): 436.3 J/(mol K)
Rotational constants (GHz): 1.330, 0.790, 0.567

C=CO[C@H](C=C)P(C)C, C7H13OP

Harmonic vibrations (cm^-1): 68, 76, 96, 157, 172, 183, 189, 204, 238, 252, 298, 323, 381, 545, 574, 655, 691, 707, 733, 793, 835, 840, 888, 902, 930, 939, 972, 983, 989, 1010, 1017, 1119, 1215, 1238, 1312, 1316, 1327, 1348, 1362, 1442, 1446, 1463, 1473, 1475, 1485, 1676, 1691, 3005, 3035, 3039, 3125, 3129, 3130, 3134, 3154, 3166, 3179, 3201, 3250, 3274
Zero-point energy: 484 kJ/mol
Entropy at 298.15 K (vibrations below 60 cm^-1 counted as 60): 440.6 J/(mol K)
Rotational constants (GHz): 1.924, 1.052, 0.830